Conformers of O=C1OCC[C@@H]1Br (calculated, gas phase, atoms numbered as in the SMILES, hydrogens last, ±0.4 kJ/mol):

| conformer | shape | relative energy (kJ/mol) |
| --- | --- | --- |
| 1 | differs in other angles | 0.0 |
| 2 | differs in other angles | 5.7 |

12
O=C1OCC[C@@H]1Br conformer 1, 0.0 kJ/mol
O -1.3079 2.2524 -0.2906
C -0.7274 1.2410 -0.0405
O -0.7653 0.6392 1.1711
C 0.0305 -0.5592 1.1679
C 0.1468 -0.9515 -0.3003
C 0.1342 0.4026 -0.9742
Br 1.9093 1.2063 -0.9915
H -0.4837 -1.2929 1.7791
H 1.0017 -0.3289 1.6035
H 1.0297 -1.5440 -0.5192
H -0.7420 -1.5023 -0.6113
H -0.2258 0.4374 -1.9939

12
O=C1OCC[C@@H]1Br conformer 2, 5.7 kJ/mol
O -0.6282 2.4571 0.6019
C -0.3817 1.3011 0.4571
O -0.0944 0.4687 1.4870
C 0.1242 -0.8722 1.0125
C 0.4771 -0.7251 -0.4633
C -0.3508 0.4887 -0.8339
Br 0.3286 1.5062 -2.3148
H -0.7925 -1.4427 1.1609
H 0.9195 -1.3039 1.6112
H 0.2388 -1.6078 -1.0493
H 1.5350 -0.4957 -0.5787
H -1.3755 0.2256 -1.0905